Distorted molecules: calculated positions (Å), relaxed positions (Å), forces (eV/Å, ±0.009) and work on the way back, half of force times distance (eV); atoms in the order of the SMILES, hydrogens last

CC(=O)C[C@H](O)/C=C/[SiH3]:

21
positions, relaxed positions, forces, work
C 1.047 -1.211 -3.336 1.047 -1.211 -3.336 -0.729 0.429 -0.108 0.000
C 0.011 -0.402 -2.504 0.086 -0.449 -2.467 8.785 -5.489 4.249 0.537
O -0.865 0.146 -2.934 -0.865 0.146 -2.934 -7.273 4.523 -3.590 0.000
C 0.364 -0.454 -0.980 0.364 -0.454 -0.980 -0.572 0.352 -0.429 0.000
C -0.780 0.131 -0.157 -0.780 0.131 -0.157 0.095 -0.115 0.223 0.000
O -0.988 1.488 -0.476 -0.988 1.488 -0.476 -0.016 0.040 -0.105 0.000
C -0.489 -0.002 1.306 -0.489 -0.002 1.306 -0.056 -0.021 -0.009 0.000
C -0.408 1.018 2.166 -0.408 1.018 2.166 0.000 0.034 0.020 0.000
Si -0.039 0.773 3.961 -0.039 0.773 3.961 0.005 0.006 -0.012 0.000
H 0.822 -1.037 -4.383 0.822 -1.037 -4.383 0.139 -0.101 -0.165 0.000
H 0.964 -2.276 -3.115 0.964 -2.276 -3.115 -0.113 0.084 0.054 0.000
H 2.072 -0.917 -3.115 2.072 -0.917 -3.115 -0.112 0.131 0.092 0.000
H 1.270 0.133 -0.803 1.270 0.133 -0.803 -0.044 0.022 -0.121 0.000
H 0.590 -1.477 -0.667 0.590 -1.477 -0.667 -0.083 0.015 -0.212 0.000
H -1.687 -0.448 -0.379 -1.687 -0.448 -0.379 -0.005 0.007 0.012 0.000
H -1.238 1.498 -1.407 -1.238 1.498 -1.407 -0.021 0.071 0.092 0.000
H -0.332 -1.023 1.647 -0.332 -1.023 1.647 -0.003 0.017 -0.007 0.000
H -0.580 2.012 1.762 -0.580 2.012 1.762 -0.001 -0.005 0.008 0.000
H -1.141 1.278 4.806 -1.141 1.278 4.806 0.004 -0.001 0.000 0.000
H 0.141 -0.672 4.215 0.141 -0.672 4.215 0.000 -0.001 -0.002 0.000
H 1.192 1.489 4.353 1.192 1.489 4.353 0.001 0.000 0.008 0.000

Sum of the work: 0.537 eV. Energy above the relaxed shape: 0.495 eV

C/C=N\C(=O)CC(C)=O:

18
positions, relaxed positions, forces, work
C 1.659 2.095 -0.364 1.617 2.113 -0.282 -0.262 1.186 4.721 0.210
C 1.381 1.189 -1.419 1.345 1.193 -1.423 0.341 2.303 -3.396 0.005
N 1.187 -0.027 -1.376 1.126 -0.060 -1.389 -0.339 -1.543 -1.871 0.048
C 1.231 -0.788 -0.292 1.186 -0.788 -0.196 -3.804 -1.927 2.485 0.205
O 2.139 -1.079 0.403 2.206 -0.961 0.430 3.324 -0.119 0.863 0.116
C -0.119 -1.464 0.151 -0.114 -1.470 0.158 -0.598 -0.375 -2.274 -0.008
C -1.212 -0.509 0.567 -1.181 -0.493 0.615 1.914 -1.606 -0.357 0.008
C -2.497 -1.118 0.781 -2.551 -1.071 0.838 -2.321 3.026 3.653 0.238
O -0.987 0.646 0.708 -0.935 0.679 0.794 0.258 2.514 0.252 0.059
H 2.593 2.651 -0.434 2.562 2.626 -0.462 0.174 -0.307 -0.405 0.007
H 1.643 1.585 0.680 1.660 1.592 0.668 0.166 0.727 -1.837 0.015
H 0.896 2.890 -0.265 0.834 2.870 -0.241 0.118 -0.442 -0.394 -0.004
H 1.364 1.674 -2.451 1.322 1.648 -2.413 -0.062 -0.706 1.145 0.032
H 0.013 -2.205 0.936 0.071 -2.183 0.961 0.511 0.205 0.150 0.019
H -0.554 -2.072 -0.702 -0.489 -2.024 -0.705 0.509 0.646 0.640 0.031
H -3.203 -0.316 1.245 -3.195 -0.331 1.302 1.204 -1.308 -0.718 -0.006
H -2.920 -1.361 -0.096 -2.973 -1.375 -0.121 -1.434 -1.192 -3.225 0.087
H -2.513 -1.939 1.444 -2.491 -1.963 1.461 0.301 -1.080 0.566 0.021

Sum of the work: 1.083 eV. Energy above the relaxed shape: 1.093 eV